Heats of reaction, calculated (isolated molecules, 298.15 K, ±2 kJ/mol):

reaction                                   heat of reaction (kJ/mol)  ΔG (kJ/mol)
CCCNCN + ClCl → CCCNC(N)Cl + Cl            -157.7                     -155.2
CCCNCN(C)C + C → CC + CCNCN(C)C            10.7                       8.0
CCCNCO + C → CC + CCNCO                    10.8                       8.1
CCCNCOC(C)=O + ClCl → CCCNCOC(=O)CCl + Cl  -96.6                      -91.2